Distorted molecules, computed positions (Å) and forces (kcal/mol/Å, ±0.2). Atoms in the order of the SMILES, hydrogens last

C#CC/C=C/[C@@H](C=O)CO:

Energy above the relaxed shape: 6.0 kcal/mol

Positions:
C1 -0.830 0.798 -3.429
C2 -1.522 0.627 -2.457
C3 -2.280 0.329 -1.285
C4 -1.556 0.103 -0.022
C5 -0.228 0.025 0.052
C6 0.516 -0.307 1.314
C7 0.966 -1.750 1.245
O8 2.120 -2.109 1.297
C9 1.699 0.624 1.567
O10 2.647 0.581 0.520
H11 -0.224 0.951 -4.288
H12 -2.945 1.312 -1.091
H13 -3.050 -0.390 -1.458
H14 -2.155 -0.059 0.867
H15 0.377 0.193 -0.831
H16 -0.181 -0.249 2.159
H17 0.155 -2.489 1.121
H18 1.344 1.651 1.624
H19 2.162 0.368 2.523
H20 3.044 -0.294 0.556

Forces:
C1 -0.1 0.9 -0.3
C2 18.1 -8.5 -16.9
C3 -56.6 79.7 21.4
C4 16.9 -14.5 5.4
C5 2.2 -0.2 4.5
C6 0.6 2.9 0.7
C7 -0.3 -0.3 -0.6
O8 0.1 0.1 0.1
C9 0.3 0.2 0.9
O10 -0.2 0.4 -0.3
H11 -0.6 1.2 -0.1
H12 27.3 -42.0 -8.4
H13 -6.4 -18.7 -4.6
H14 -1.5 0.6 -1.5
H15 -0.2 -1.3 -0.2
H16 0.1 0.0 -0.2
H17 -0.1 -0.1 0.2
H18 0.1 -0.4 -0.1
H19 0.2 0.0 0.0
H20 0.2 -0.2 0.0

C[Si](C)(C)C1=C[C@@H]2C=CC[C@H]1C2:

Energy above the relaxed shape: 13.4 kcal/mol

Positions:
C1 -2.438 1.829 -0.581
Si2 -0.587 1.393 -0.956
C3 0.516 2.704 -0.105
C4 -0.227 1.424 -2.755
C5 -0.258 -0.302 -0.231
C6 -1.126 -1.076 0.350
C7 -0.469 -2.378 0.876
C8 0.111 -2.081 2.216
C9 1.156 -1.248 2.360
C10 1.809 -0.649 1.201
C11 1.112 -1.010 -0.159
C12 0.695 -2.482 -0.105
H13 -2.624 1.860 0.455
H14 -2.575 2.792 -1.036
H15 -3.072 1.068 -1.097
H16 1.546 2.401 -0.250
H17 0.351 3.652 -0.467
H18 0.326 2.649 1.033
H19 0.794 1.067 -2.921
H20 -0.333 2.403 -3.159
H21 -0.869 0.703 -3.326
H22 -2.195 -0.892 0.583
H23 -1.107 -3.262 0.907
H24 -0.381 -2.526 3.115
H25 1.567 -1.011 3.367
H26 1.857 0.452 1.283
H27 2.848 -0.955 1.121
H28 1.763 -0.758 -1.017
H29 0.354 -2.811 -1.047
H30 1.483 -3.094 0.256

Forces:
C1 32.3 -31.2 -46.9
Si2 -20.7 11.2 35.9
C3 -9.4 -74.6 52.2
C4 -4.4 -40.9 -14.2
C5 44.6 33.5 -27.2
C6 -59.2 -49.6 38.9
C7 -1.4 6.8 -13.4
C8 -7.0 -1.5 42.8
C9 -9.7 -15.4 34.2
C10 8.7 26.1 -44.4
C11 1.3 10.3 0.6
C12 -3.0 23.5 14.6
H13 -7.6 0.8 27.4
H14 -10.4 12.1 -2.9
H15 6.1 15.7 11.6
H16 7.3 4.0 -1.5
H17 -7.5 51.8 -16.9
H18 5.1 6.4 -39.9
H19 0.4 5.2 -0.2
H20 -1.5 17.7 -10.3
H21 8.3 16.8 10.8
H22 18.5 3.4 -7.7
H23 -1.8 4.7 -2.0
H24 11.9 10.5 -18.3
H25 -10.0 -6.1 -19.3
H26 -2.6 -7.1 2.4
H27 6.7 -4.4 3.6
H28 -3.6 -3.0 10.8
H29 -7.3 -9.5 -26.9
H30 16.0 -17.1 6.4